## Bond lengths and angles, calculated (gas phase, atoms numbered as in the SMILES, hydrogens last)

### CC(=O)C/C=C\OCCC#N

bond: length (Å)
- C1-C2: 1.503
- C2=O3: 1.212
- C2-C4: 1.522
- C4-C5: 1.492
- C5=C6: 1.329
- C6-O7: 1.373
- O7-C8: 1.415
- C8-C9: 1.527
- C9-C10: 1.462
- C10#N11: 1.156

angle: value (degrees)
- C1-C2-O3: 122.3
- C1-C2-C4: 115.9
- O3-C2-C4: 121.8
- C2-C4-C5: 112.9
- C4-C5-C6: 123.9
- C5-C6-O7: 122.1
- C6-O7-C8: 113.1
- O7-C8-C9: 111.2
- C8-C9-C10: 110.9
- C9-C10-N11: 178.0

### CC(=O)C/C=C/OCF

bond: length (Å)
- C1-C2: 1.505
- C2=O3: 1.211
- C2-C4: 1.521
- C4-C5: 1.501
- C5=C6: 1.332
- C6-O7: 1.369
- O7-C8: 1.380
- C8-F9: 1.376

angle: value (degrees)
- C1-C2-O3: 122.3
- C1-C2-C4: 116.7
- O3-C2-C4: 120.9
- C2-C4-C5: 110.5
- C4-C5-C6: 121.6
- C5-C6-O7: 127.4
- C6-O7-C8: 116.8
- O7-C8-F9: 110.9

### CC(=O)C/C=C\OCF

bond: length (Å)
- C1-C2: 1.505
- C2=O3: 1.210
- C2-C4: 1.522
- C4-C5: 1.500
- C5=C6: 1.329
- C6-O7: 1.374
- O7-C8: 1.378
- C8-F9: 1.376

angle: value (degrees)
- C1-C2-O3: 122.5
- C1-C2-C4: 116.2
- O3-C2-C4: 121.2
- C2-C4-C5: 109.4
- C4-C5-C6: 124.4
- C5-C6-O7: 121.3
- C6-O7-C8: 114.8
- O7-C8-F9: 110.3

### CC(=O)C/C=C\OC[S@](C)=O

bond: length (Å)
- C1-C2: 1.506
- C2=O3: 1.210
- C2-C4: 1.521
- C4-C5: 1.501
- C5=C6: 1.331
- C6-O7: 1.376
- O7-C8: 1.398
- C8-S9: 1.827
- S9-C10: 1.793
- S9=O11: 1.482

angle: value (degrees)
- C1-C2-O3: 122.4
- C1-C2-C4: 116.2
- O3-C2-C4: 121.4
- C2-C4-C5: 109.6
- C4-C5-C6: 124.5
- C5-C6-O7: 120.6
- C6-O7-C8: 115.6
- O7-C8-S9: 115.0
- C8-S9-C10: 96.1
- C8-S9-O11: 107.0
- C10-S9-O11: 106.9